## Tautomeric equilibria, computed (gas phase, 298.15 K, ±2 kJ/mol)

| tautomer A | tautomer B | ΔH (A to B) (kJ/mol) | ΔG (A to B) (kJ/mol) |
| --- | --- | --- | --- |
| COC(O)=COC(O)=CCO | COC(=O)COC(=O)CCO | -226 | -224 |
| COC(O)=COC(=O)CCO | COC(=O)COC(=O)CCO | -120 | -117 |
| COC(=O)COC(O)=CCO | COC(=O)COC(=O)CCO | -115 | -114 |